# Bond dissociation enthalpy by substituent, computed (gas phase, 298.15 K, ±2 kJ/mol)

| substituent | molecule | product | bond dissociation enthalpy (kJ/mol) |
| --- | --- | --- | --- |
| H | CC(=O)CC(=O)CCO | CC(=O)CC(=O)[CH]CO + [H] | 391 |
| fluoromethyl | CC(=O)CC(=O)CC(O)CF | CC(=O)CC(=O)[CH]C(O)CF + [H] | 393 |
| 4-fluorophenyl | CC(=O)CC(=O)CC(O)c1ccc(F)cc1 | CC(=O)CC(=O)[CH]C(O)c1ccc(F)cc1 + [H] | 396 |
| phenyl | CC(=O)CC(=O)CC(O)c1ccccc1 | CC(=O)CC(=O)[CH]C(O)c1ccccc1 + [H] | 396 |
| trifluoromethyl | CC(=O)CC(=O)CC(O)C(F)(F)F | CC(=O)CC(=O)[CH]C(O)C(F)(F)F + [H] | 397 |
| 2-thienyl | CC(=O)CC(=O)CC(O)c1cccs1 | CC(=O)CC(=O)[CH]C(O)c1cccs1 + [H] | 397 |

| substituent | molecule | product | bond dissociation enthalpy (kJ/mol) |
| --- | --- | --- | --- |
| dihydroxyboryl | OCC(O)(O)B(O)O | OC[C](O)B(O)O + [OH] | 364 |
| 4-methoxyphenyl | COc1ccc(C(O)(O)CO)cc1 | COc1ccc([C](O)CO)cc1 + [OH] | 383 |
| dimethylphosphino | CP(C)C(O)(O)CO | CP(C)[C](O)CO + [OH] | 399 |
| H | OCC(O)O | O[CH]CO + [OH] | 419 |
| dimethylamino | CN(C)C(O)(O)CO | CN(C)[C](O)CO + [OH] | 422 |
| trifluoromethoxy | OCC(O)(O)OC(F)(F)F | OC[C](O)OC(F)(F)F + [OH] | 445 |

| substituent | molecule | product | bond dissociation enthalpy (kJ/mol) |
| --- | --- | --- | --- |
| dimethylamino | 1-dimethylaminonaphthalene (CN(C)c1cccc2ccccc12) | CN(C)c1c[c]cc2ccccc12 + [H] | 469 |
| methoxy | 1-methoxynaphthalene (COc1cccc2ccccc12) | COc1c[c]cc2ccccc12 + [H] | 471 |
| isopropyl | 1-isopropylnaphthalene (CC(C)c1cccc2ccccc12) | CC(C)c1c[c]cc2ccccc12 + [H] | 471 |
| tert-butyl | 1-tert-butylnaphthalene (CC(C)(C)c1cccc2ccccc12) | CC(C)(C)c1c[c]cc2ccccc12 + [H] | 471 |
| amino | 1-aminonaphthalene (Nc1cccc2ccccc12) | Nc1c[c]cc2ccccc12 + [H] | 471 |
| cyclopropyl | 1-cyclopropylnaphthalene (c1ccc2c(C3CC3)cccc2c1) | [c]1cc(C2CC2)c2ccccc2c1 + [H] | 471 |
| ethyl | 1-ethylnaphthalene (CCc1cccc2ccccc12) | CCc1c[c]cc2ccccc12 + [H] | 471 |
| aminomethyl | 1-aminomethylnaphthalene (NCc1cccc2ccccc12) | NCc1c[c]cc2ccccc12 + [H] | 471 |
| methyl | 1-methylnaphthalene (Cc1cccc2ccccc12) | Cc1c[c]cc2ccccc12 + [H] | 471 |
| vinyl | 1-vinylnaphthalene (C=Cc1cccc2ccccc12) | C=Cc1c[c]cc2ccccc12 + [H] | 471 |
| benzyl | 1-benzylnaphthalene (c1ccc(Cc2cccc3ccccc23)cc1) | [c]1cc(Cc2ccccc2)c2ccccc2c1 + [H] | 471 |
| acetamido | 1-acetamidonaphthalene (CC(=O)Nc1cccc2ccccc12) | CC(=O)Nc1c[c]cc2ccccc12 + [H] | 472 |
| phenyl | 1-phenylnaphthalene (c1ccc(-c2cccc3ccccc23)cc1) | [c]1cc(-c2ccccc2)c2ccccc2c1 + [H] | 472 |
| methylthio | 1-methylthionaphthalene (CSc1cccc2ccccc12) | CSc1c[c]cc2ccccc12 + [H] | 472 |
| hydroxy | 1-hydroxynaphthalene (Oc1cccc2ccccc12) | Oc1c[c]cc2ccccc12 + [H] | 472 |
| H | naphthalene (c1ccc2ccccc2c1) | [c]1ccc2ccccc2c1 + [H] | 472 |
| hydroxymethyl | 1-hydroxymethylnaphthalene (OCc1cccc2ccccc12) | OCc1c[c]cc2ccccc12 + [H] | 472 |
| mercapto | 1-mercaptonaphthalene (Sc1cccc2ccccc12) | Sc1c[c]cc2ccccc12 + [H] | 472 |
| bromo | 1-bromonaphthalene (Brc1cccc2ccccc12) | Brc1c[c]cc2ccccc12 + [H] | 473 |
| carbamoyl | 1-carbamoylnaphthalene (NC(=O)c1cccc2ccccc12) | NC(=O)c1c[c]cc2ccccc12 + [H] | 473 |
| ethynyl | 1-ethynylnaphthalene (C#Cc1cccc2ccccc12) | C#Cc1c[c]cc2ccccc12 + [H] | 473 |
| chloro | 1-chloronaphthalene (Clc1cccc2ccccc12) | Clc1c[c]cc2ccccc12 + [H] | 473 |
| acetyl | 1-acetylnaphthalene (CC(=O)c1cccc2ccccc12) | CC(=O)c1c[c]cc2ccccc12 + [H] | 473 |
| acetoxy | 1-acetoxynaphthalene (CC(=O)Oc1cccc2ccccc12) | CC(=O)Oc1c[c]cc2ccccc12 + [H] | 473 |
| fluoro | 1-fluoronaphthalene (Fc1cccc2ccccc12) | Fc1c[c]cc2ccccc12 + [H] | 473 |
| methoxycarbonyl | 1-methoxycarbonylnaphthalene (COC(=O)c1cccc2ccccc12) | COC(=O)c1c[c]cc2ccccc12 + [H] | 473 |
| carboxy | 1-carboxynaphthalene (O=C(O)c1cccc2ccccc12) | O=C(O)c1c[c]cc2ccccc12 + [H] | 474 |
| formyl | 1-formylnaphthalene (O=Cc1cccc2ccccc12) | O=Cc1c[c]cc2ccccc12 + [H] | 474 |
| methylsulfonyl | 1-methylsulfonylnaphthalene (CS(=O)(=O)c1cccc2ccccc12) | CS(=O)(=O)c1c[c]cc2ccccc12 + [H] | 475 |
| trifluoromethyl | 1-trifluoromethylnaphthalene (FC(F)(F)c1cccc2ccccc12) | FC(F)(F)c1c[c]cc2ccccc12 + [H] | 475 |
| cyano | 1-cyanonaphthalene (N#Cc1cccc2ccccc12) | N#Cc1c[c]cc2ccccc12 + [H] | 475 |
| nitro | 1-nitronaphthalene (O=[N+]([O-])c1cccc2ccccc12) | O=[N+]([O-])c1c[c]cc2ccccc12 + [H] | 476 |